Calculated bonds broken and formed (isolated molecules, 298.15 K, bond dissociation enthalpies in kcal/mol, ±0.5 kcal/mol):

COC1CC1B(O)O + S (hydrogen sulfide) -> OB(O)C1CC1S + CO (methanol): ΔH -1.4 kcal/mol
  broken: C-O in COC1CC1B(O)O 96.6, S-H in S (hydrogen sulfide) 90.9
  formed: C-S in OB(O)C1CC1S 84.2, O-H in CO (methanol) 104.7